**Enthalpies of isomers (computed, isolated molecules, 298.15 K)**

**C6H13NOS (±0.008 eV)**

isomer,ΔH relative to the lowest isomer listed (eV)
C[C@H]1CC[C@H](N)[C@@H](S)O1,0.000
C[C@H]1CC[C@H](N)[C@H](S)O1,0.025
C[C@H]1CC[C@@H](N)[C@@H](S)O1,0.044
C[C@H]1CC[C@@H](N)[C@H](S)O1,0.118

**C8H14NO2P (±0.01 eV)**

isomer,ΔH relative to the lowest isomer listed (eV)
C=CO[C@H](/C=C/C(N)=O)P(C)C,0.000
C=CO[C@H](/C=C\C(N)=O)P(C)C,0.052

**C10H19F2NO3 (±0.03 eV)**

isomer,ΔH relative to the lowest isomer listed (eV)
N[C@H](CCO)O[C@@]1(CO)CCC[C@H]1C(F)F,0.000
CO[C@H]1C[C@H](C(F)F)C[C@H](CO)N1CCO,0.465

**C8H14O2S2Si (±0.01 eV)**

isomer,ΔH relative to the lowest isomer listed (eV)
C#C[C@]1([Si](C)(C)C)S[C@@H]1S(C)(=O)=O,0.000
C#C[C@]1([Si](C)(C)C)S[C@H]1S(C)(=O)=O,0.047